Calculated isomers (gas phase, 298.15 K, ±0.013 eV):

C6H9NO4

| isomer | ΔH relative to the lowest isomer listed (eV) |
| --- | --- |
| NC(=O)[C@H](O)/C=C\C(=O)CO | 0.000 |
| NC(=O)[C@H](O)/C=C/C(=O)CO | 0.132 |

C5H8ClNO2

| isomer | ΔH relative to the lowest isomer listed (eV) |
| --- | --- |
| CC(=O)OCC(=N)CCl | 0.000 |
| CO[C@](O)(Cl)CCC#N | 0.254 |
| CO[C@](O)(C#N)CCCl | 0.668 |
| COC[C@](O)(C#N)CCl | 0.920 |